## Calculated electron affinities of radicals (isolated molecules, 298.15 K, from a machine-learned potential, ±0.5 kcal/mol)

{"radical": "[N-]=[N+]=NC(=O)[CH]B(O)O", "anion": "[N-]=[N+]=NC(=O)[CH-]B(O)O", "electron_affinity_kcal_per_mol": 71.4}
{"radical": "[N-]=[N+]=NC(=O)CB([O])O", "anion": "[N-]=[N+]=NC(=O)CB([O-])O", "electron_affinity_kcal_per_mol": 84.0}